Tautomers (computed, isolated molecules, 298.15 K, ±0.4 to 1 kcal/mol):

| tautomer A | tautomer B | ΔH (A to B) (kcal/mol) | ΔG (A to B) (kcal/mol) |
| --- | --- | --- | --- |
| Cc1cc(OC(F)(F)F)c(S(C)(=O)=O)c(Oc2ccsn2)n1 | C=C1C=C(OC(F)(F)F)C(S(C)(=O)=O)=C(Oc2ccsn2)N1 | 19.3 | 20.3 |
| Cc1cc(OCO)cc(OC(F)(F)F)c1C(=O)CF | Cc1cc(OCO)cc(OC(F)(F)F)c1C(O)=CF | 8.6 | 8.4 |
| Cc1cc(Oc2cncnc2CC(O)O)ccc1C(=O)O | Cc1cc(OC2=CNC=NC2=CC(O)O)ccc1C(=O)O | 21.7 | 20.8 |
| Cc1cc(Oc2cncnc2CC(O)O)ccc1C(=O)O | Cc1cc(OC2=CN=CNC2=CC(O)O)ccc1C(=O)O | 16.9 | 16.5 |
| Cc1cc(S(=O)(=O)Nc2nc(F)cnc2C)ncn1 | C=C1C=C(S(=O)(=O)NC2=NC(F)=CNC2=C)N=CN1 | 41.2 | 41.8 |
| Cc1cc(S(=O)(=O)Nc2nc(F)cnc2C)ncn1 | C=C1NC=C(F)N=C1NS(=O)(=O)c1cc(C)ncn1 | 24.5 | 24.4 |
| Cc1cc(S(=O)(=O)Nc2nc(F)cnc2C)ncn1 | C=C1C=C(S(=O)(=O)Nc2nc(F)cnc2C)N=CN1 | 16.0 | 16.9 |
| Cc1cc(S(=O)(=O)Nc2nc(F)cnc2C)ncn1 | C=C1C=C(S(=O)(=O)N=c2[nH]c(F)cnc2C)NC=N1 | 26.3 | 27.1 |
| Cc1cc(S(C)(=O)=O)ccc1CCn1nnnc1NN | Cc1cc(S(C)(=O)=O)ccc1CCN1NNN=C1N=N | 48.4 | 47.9 |
| Cc1cc(S(C)(=O)=O)ccc1CCn1nnnc1NN | Cc1cc(S(C)(=O)=O)ccc1CCn1[nH]nnc1=NN | 26.7 | 26.8 |
| Cc1cc(S(C)(=O)=O)ccc1CCn1nnnc1NN | Cc1cc(S(C)(=O)=O)ccc1CCn1nn[nH]c1=NN | 7.3 | 6.2 |
| Cc1cc(S)c(S(=O)(=O)NC2([Si](C)(C)C)CC2)cn1 | CC1=NC=C(S(=O)(=O)NC2([Si](C)(C)C)CC2)C(=S)C1 | 24.1 | 24.0 |
| Cc1cc(S)c(S(=O)(=O)NC2([Si](C)(C)C)CC2)cn1 | C=C1CC(S)=C(S(=O)(=O)NC2([Si](C)(C)C)CC2)C=N1 | 28.1 | 28.6 |
| Cc1cc(S)c(S(=O)(=O)NC2([Si](C)(C)C)CC2)cn1 | Cc1cc(=S)c(S(=O)(=O)NC2([Si](C)(C)C)CC2)c[nH]1 | 4.1 | 4.5 |
| Cc1cc(S)c(S(=O)(=O)NC2([Si](C)(C)C)CC2)cn1 | C=C1C=C(S)C(S(=O)(=O)NC2([Si](C)(C)C)CC2)=CN1 | 20.0 | 20.2 |
| Cc1cc(S)nn1CN | Cc1cc(=S)[nH]n1CN | 10.6 | 11.8 |
| Cc1cc(Sc2n[nH]nc2C=NO)c2c(c1)N(B(O)O)CC2CO | Cc1cc(Sc2n[nH]nc2CN=O)c2c(c1)N(B(O)O)CC2CO | 21.4 | 19.8 |
| Cc1cc(Sc2n[nH]nc2C=NO)c2c(c1)N(B(O)O)CC2CO | Cc1cc(SC2=NN=NC2=CNO)c2c(c1)N(B(O)O)CC2CO | 24.6 | 23.3 |
| Cc1cc(Sc2n[nH]nc2C=NO)c2c(c1)N(B(O)O)CC2CO | Cc1cc(Sc2[nH]nnc2CN=O)c2c(c1)N(B(O)O)CC2CO | 21.7 | 20.1 |